# Calculated conformers of CC(C)(C)/C=C/C=C/C=C/CN (isolated molecules, atoms numbered as in the SMILES, hydrogens last, ±0.4 kJ/mol)

conformer	shape	ΔE (kJ/mol)
1	C1-C2-C5-C6 0°; C5-C6-C7-C8 180°; C7-C8-C9-C10 180°; C9-C10-C11-N12 -124°; C10-C11-N12-H30 -177°	0.00
2	C1-C2-C5-C6 -121°; C5-C6-C7-C8 -180°; C7-C8-C9-C10 -180°; C9-C10-C11-N12 116°; C10-C11-N12-H30 -54°	0.15
3	C1-C2-C5-C6 0°; C5-C6-C7-C8 180°; C7-C8-C9-C10 -180°; C9-C10-C11-N12 0°; C10-C11-N12-H30 -59°	0.41
4	C1-C2-C5-C6 2°; C5-C6-C7-C8 -179°; C7-C8-C9-C10 29°; C9-C10-C11-N12 -125°; C10-C11-N12-H30 65°	12.86
5	C1-C2-C5-C6 124°; C5-C6-C7-C8 -178°; C7-C8-C9-C10 29°; C9-C10-C11-N12 115°; C10-C11-N12-H30 -53°	13.26